Calculated conformers (isolated molecules, atoms numbered as in the SMILES, hydrogens last, machine-learned potential, ±0.4 kJ/mol)

**C=Cc1nncs1**

conformer: shape, relative energy (kJ/mol)
1: C1-C2-C3-N4 -179°, 0.0
2: C1-C2-C3-N4 0°, 4.3

**CC(=O)[C@@H]1CO[C@@H](c2ccccc2)C1**

1: C1-C2-C4-C5 -155°; O6-C7-C8-C9 31°, 0.0
2: C1-C2-C4-C5 -64°; O6-C7-C8-C9 -157°, 1.5
3: C1-C2-C4-C5 -179°; O6-C7-C8-C9 10°, 1.8
4: C1-C2-C4-C5 -65°; O6-C7-C8-C9 6°, 2.0

**CC(=O)[C@@H]1CO[C@H](c2ccccc2)C1**

1: C1-C2-C4-C5 -177°; O6-C7-C8-C9 151°, 0.0
2: C1-C2-C4-C5 60°; O6-C7-C8-C9 159°, 0.3
3: C1-C2-C4-C5 59°; O6-C7-C8-C9 -39°, 0.3
4: C1-C2-C4-C5 61°; O6-C7-C8-C9 160°, 0.4
5: C1-C2-C4-C5 53°; O6-C7-C8-C9 160°, 0.9

**CCO[C@@H](c1c[nH]nc1[Si](C)(C)CCl)N(CO)CC=O**

1: C1-C2-O3-C4 -71°; C2-O3-C4-C5 95°; O3-C4-C5-C6 29°; N8-C9-Si10-C11 -63°; C9-Si10-C13-Cl14 73°; hydrogen bond O17-H···O3 2.07 Å, 0.0
2: C1-C2-O3-C4 173°; C2-O3-C4-C5 167°; O3-C4-C5-C6 150°; N8-C9-Si10-C11 21°; C9-Si10-C13-Cl14 -40°, 0.6
3: C1-C2-O3-C4 83°; C2-O3-C4-C5 91°; O3-C4-C5-C6 9°; N8-C9-Si10-C11 107°; C9-Si10-C13-Cl14 -175°, 4.8
4: C1-C2-O3-C4 169°; C2-O3-C4-C5 162°; O3-C4-C5-C6 -163°; N8-C9-Si10-C11 106°; C9-Si10-C13-Cl14 178°, 5.8
5: C1-C2-O3-C4 82°; C2-O3-C4-C5 67°; O3-C4-C5-C6 50°; N8-C9-Si10-C11 143°; C9-Si10-C13-Cl14 -178°, 12.0